**Calculated proton affinities of COC(=O)c1ccc(C)c(C(F)(F)F)c1 (gas phase, 298.15 K, machine-learned potential, ±3 kJ/mol)**

| ion formed | atom | proton affinity (kJ/mol) |
| --- | --- | --- |
| COC(=[OH+])c1ccc(C)c(C(F)(F)F)c1 | O | 834 |
| C[OH+]C(=O)c1ccc(C)c(C(F)(F)F)c1 | O | 744 |